Electron affinities of radicals, computed (isolated molecules, 298.15 K, ±0.5 kcal/mol):

radical	anion	electron affinity (kcal/mol)
N#C[C](C=O)C=CC1CC1	N#C[C-](C=O)C=CC1CC1	60.9
[S]c1cccnc1-c1ccc(Cl)cc1	[S-]c1cccnc1-c1ccc(Cl)cc1	66.0